Proton affinities (computed, isolated molecules, 298.15 K, from a machine-learned potential, ±0.5 kcal/mol)

**Cc1ccc(CC(=C=O)CC(=O)O)cc1**

ion formed	atom	proton affinity (kcal/mol)
Cc1ccc(CC(=C=O)CC(O)=[OH+])cc1	O	202.1

**N#CCC(F)=C=O**

ion formed	atom	proton affinity (kcal/mol)
[NH+]#CCC(F)=C=O	N	182.7
N#CCC(F)=C=[OH+]	O	149.6

**N#Cc1ccc(C(=C=O)CCC(=O)O)cc1**

ion formed	atom	proton affinity (kcal/mol)
[NH+]#Cc1ccc(C(=C=O)CCC(=O)O)cc1	N	201.5
N#Cc1ccc(C(=C=O)CCC(O)=[OH+])cc1	O	186.0

**N#Cc1ccc(CC=C=O)cc1**

ion formed	atom	proton affinity (kcal/mol)
[NH+]#Cc1ccc(CC=C=O)cc1	N	195.9
N#Cc1ccc(CC=C=[OH+])cc1	O	162.4

**NC(=C=O)Cc1cccs1**

ion formed	atom	proton affinity (kcal/mol)
[NH3+]C(=C=O)Cc1cccs1	N	211.0

**NC(=O)CC(=C=O)C1CC1**

ion formed	atom	proton affinity (kcal/mol)
NC(=[OH+])CC(=C=O)C1CC1	O	212.3

**NC(=O)CC(=C=O)c1ccc(N)cc1**

ion formed	atom	proton affinity (kcal/mol)
NC(=[OH+])CC(=C=O)c1ccc(N)cc1	O	215.0
NC(=O)CC(=C=O)c1ccc([NH3+])cc1	N	212.1

**NCCC=C=O**

ion formed	atom	proton affinity (kcal/mol)
[NH3+]CCC=C=O	N	218.6

**Nc1ccc(C(=C=O)Cc2ccncc2)cc1**

ion formed	atom	proton affinity (kcal/mol)
Nc1ccc(C(=C=O)Cc2cc[nH+]cc2)cc1	N	228.9
[NH3+]c1ccc(C(=C=O)Cc2ccncc2)cc1	N	211.6
Nc1ccc(C(=C=[OH+])Cc2ccncc2)cc1	O	178.0

**O=C=C(Br)CCO**

ion formed	atom	proton affinity (kcal/mol)
O=C=C(Br)CC[OH2+]	O	187.9

**O=C=C(C=O)Cc1ccc(Cl)cc1**

ion formed	atom	proton affinity (kcal/mol)
O=C=C(C=[OH+])Cc1ccc(Cl)cc1	O	205.3
O=CC(=C=[OH+])Cc1ccc(Cl)cc1	O	153.6

**O=C=C(CC(=O)O)B(O)O**

ion formed	atom	proton affinity (kcal/mol)
O=C=C(CC(O)=[OH+])B(O)O	O	203.1
O=C=C(CC(=O)O)B(O)[OH2+]	O	184.7
O=C(O)CC(=C=[OH+])B(O)O	O	167.5